Electron affinities of radicals (computed, isolated molecules, 298.15 K, from a machine-learned potential, ±2 kJ/mol):

radical: anion | electron affinity (kJ/mol)
CS[CH]C(=O)OCC(N)=O: CS[CH-]C(=O)OCC(N)=O | 219
CSCC(=O)O[CH]C(N)=O: CSCC(=O)O[CH-]C(N)=O | 166
CSCC(=O)OCC([NH])=O: CSCC(=O)OCC([NH-])=O | 323
C[C](N)C(=O)OCCc1ccccc1: C[C-](N)C(=O)OCCc1ccccc1 | 107
CC([NH])C(=O)OCCc1ccccc1: CC([NH-])C(=O)OCCc1ccccc1 | 132
CSc1ccc(C[O])cc1: CSc1ccc(C[O-])cc1 | 219
O=C([N]CF)NCCO: O=C([N-]CF)NCCO | 299
O=C([N]CCO)NCF: O=C([N-]CCO)NCF | 306